# Computed conformers (gas phase, atoms numbered as in the SMILES, hydrogens last, from a machine-learned potential, ±0.1 kcal/mol)

## C=CN1C[C@H](C=O)C[C@H]2[C@H]1CN[C@@H]([N+](=O)[O-])N2C

conformer	shape	ΔE (kcal/mol)
1	C1-C2-N3-C4 -2°; C4-C5-C6-O7 2°; N12-C13-N14-O15 55°; C8 on C9 equatorial; N3 on C10 equatorial; N14 on C13 equatorial; C18 on N17 equatorial	0.00
2	C1-C2-N3-C4 -1°; C4-C5-C6-O7 -129°; N12-C13-N14-O15 -126°; C8 on C9 equatorial; N3 on C10 equatorial; N14 on C13 equatorial; C18 on N17 equatorial	0.08
3	C1-C2-N3-C4 -2°; C4-C5-C6-O7 1°; N12-C13-N14-O15 106°; C8 on C9 equatorial; N3 on C10 equatorial; N14 on C13 equatorial; C18 on N17 equatorial	2.93
4	C1-C2-N3-C4 -105°; C4-C5-C6-O7 2°; N12-C13-N14-O15 -127°; C8 on C9 equatorial; N3 on C10 equatorial; N14 on C13 equatorial; C18 on N17 equatorial	3.06
5	C1-C2-N3-C4 164°; C4-C5-C6-O7 111°; N12-C13-N14-O15 -107°	5.52

## C=CN1C[C@H](C=O)C[C@H]2[C@@H]1CN[C@@H]([N+](=O)[O-])N2C

conformer	shape	ΔE (kcal/mol)
1	C1-C2-N3-C4 155°; C4-C5-C6-O7 3°; N12-C13-N14-O15 27°	0.00
2	C1-C2-N3-C4 -5°; C4-C5-C6-O7 0°; N12-C13-N14-O15 -139°	0.85
3	C1-C2-N3-C4 8°; C4-C5-C6-O7 130°; N12-C13-N14-O15 -101°	0.86
4	C1-C2-N3-C4 155°; C4-C5-C6-O7 115°; N12-C13-N14-O15 -154°	0.99
5	C1-C2-N3-C4 -5°; C4-C5-C6-O7 -129°; N12-C13-N14-O15 24°	1.00

## C[C@H](O[N+](=O)[O-])c1ccccc1

conformer	shape	ΔE (kcal/mol)
1	C1-C2-O3-N4 168°; C2-O3-N4-O5 -9°; C1-C2-C7-C8 -111°	0.00
2	C1-C2-O3-N4 77°; C2-O3-N4-O5 7°; C1-C2-C7-C8 70°	1.16
3	C1-C2-O3-N4 -72°; C2-O3-N4-O5 7°; C1-C2-C7-C8 179°	3.15

## CN(/C=C/[N+](=O)[O-])CC(F)(F)F

conformer	shape	ΔE (kcal/mol)
1	C1-N2-C3-C4 -3°; C3-C4-N5-O6 -179°; C1-N2-C8-C9 -77°; N2-C8-C9-F10 -180°	0.00
2	C1-N2-C3-C4 172°; C3-C4-N5-O6 179°; C1-N2-C8-C9 -84°; N2-C8-C9-F10 61°	1.32
3	C1-N2-C3-C4 -160°; C3-C4-N5-O6 1°; C1-N2-C8-C9 -48°; N2-C8-C9-F10 -48°	3.32